Conformers (calculated, isolated molecules, atoms numbered as in the SMILES, hydrogens last, ±0.1 kcal/mol):

Fc1ccc(/N=C/C=C\[C@@H]2CO2)cc1

conformer: shape | ΔE (kcal/mol)
1: C4-C5-N6-C7 41°; N6-C7-C8-C9 179°; C8-C9-C10-C11 -149° | 0.00
2: C4-C5-N6-C7 145°; N6-C7-C8-C9 -177°; C8-C9-C10-C11 83° | 0.45
3: C4-C5-N6-C7 -144°; N6-C7-C8-C9 180°; C8-C9-C10-C11 75° | 0.50

Fc1ccc(/N=C\C=C/[C@@H]2CO2)cc1

1: C4-C5-N6-C7 -93°; N6-C7-C8-C9 -180°; C8-C9-C10-C11 -147° | 0.00
2: C4-C5-N6-C7 -118°; N6-C7-C8-C9 -178°; C8-C9-C10-C11 85° | 0.82
3: C4-C5-N6-C7 -74°; N6-C7-C8-C9 -180°; C8-C9-C10-C11 81° | 0.98
4: C4-C5-N6-C7 52°; N6-C7-C8-C9 50°; C8-C9-C10-C11 -135° | 1.43
5: C4-C5-N6-C7 125°; N6-C7-C8-C9 173°; C8-C9-C10-C11 -58° | 1.59

Fc1ccc(/N=C/C=C/OC(F)(F)F)cc1

1: C4-C5-N6-C7 -41°; N6-C7-C8-C9 -180°; C8-C9-O10-C11 1°; C9-O10-C11-F12 61° | 0.00
2: C4-C5-N6-C7 -93°; N6-C7-C8-C9 -180°; C8-C9-O10-C11 179°; C9-O10-C11-F12 60° | 0.55
3: C4-C5-N6-C7 142°; N6-C7-C8-C9 -3°; C8-C9-O10-C11 -178°; C9-O10-C11-F12 -179° | 0.70
4: C4-C5-N6-C7 41°; N6-C7-C8-C9 9°; C8-C9-O10-C11 2°; C9-O10-C11-F12 179° | 1.90

Fc1ccc(/N=C\C=C/OC(F)(F)F)cc1

1: C4-C5-N6-C7 120°; N6-C7-C8-C9 177°; C8-C9-O10-C11 -178°; C9-O10-C11-F12 61° | 0.00
2: C4-C5-N6-C7 93°; N6-C7-C8-C9 -180°; C8-C9-O10-C11 180°; C9-O10-C11-F12 -60° | 0.22
3: C4-C5-N6-C7 57°; N6-C7-C8-C9 50°; C8-C9-O10-C11 -165°; C9-O10-C11-F12 60° | 3.37

Fc1ccc(/N=C\C=C\OC(F)(F)F)cc1

1: C4-C5-N6-C7 92°; N6-C7-C8-C9 180°; C8-C9-O10-C11 180°; C9-O10-C11-F12 180° | 0.00
2: C4-C5-N6-C7 91°; N6-C7-C8-C9 180°; C8-C9-O10-C11 1°; C9-O10-C11-F12 60° | 0.88
3: C4-C5-N6-C7 91°; N6-C7-C8-C9 1°; C8-C9-O10-C11 -177°; C9-O10-C11-F12 179° | 2.70

N#C/C=C/C=N/CN

1: C3-C4-C5-N6 179°; C5-N6-C7-N8 -125°; N6-C7-N8-H14 -58° | 0.00
2: C3-C4-C5-N6 -1°; C5-N6-C7-N8 123°; N6-C7-N8-H14 58° | 1.73
3: C3-C4-C5-N6 -180°; C5-N6-C7-N8 122°; N6-C7-N8-H14 59° | 2.36
4: C3-C4-C5-N6 1°; C5-N6-C7-N8 -122°; N6-C7-N8-H14 -58° | 4.12